Conformers (computed, gas phase, atoms numbered as in the SMILES, hydrogens last, from a machine-learned potential, ±0.4 kJ/mol)

**CO[C@H](CCn1cccc1C)NC(=O)c1ccncc1NN**

conformer: shape | ΔE (kJ/mol)
1: C1-O2-C3-C4 -168°; O2-C3-C4-C5 -44°; C3-C4-C5-N6 -67°; C4-C5-N6-C7 97°; O2-C3-N12-C13 -97° | 0.0
2: C1-O2-C3-C4 -171°; O2-C3-C4-C5 58°; C3-C4-C5-N6 178°; C4-C5-N6-C7 86°; O2-C3-N12-C13 -103°; hydrogen bond N21-H···O14 1.98 Å | 2.3
3: C1-O2-C3-C4 -168°; O2-C3-C4-C5 -47°; C3-C4-C5-N6 -82°; C4-C5-N6-C7 -76°; O2-C3-N12-C13 -99° | 11.7
4: C1-O2-C3-C4 -158°; O2-C3-C4-C5 63°; C3-C4-C5-N6 44°; C4-C5-N6-C7 -108°; O2-C3-N12-C13 -155° | 13.9
5: C1-O2-C3-C4 -170°; O2-C3-C4-C5 169°; C3-C4-C5-N6 -58°; C4-C5-N6-C7 110°; O2-C3-N12-C13 -133°; hydrogen bond N21-H···O14 2.00 Å | 16.0

**CC(=O)C[C@H](C=O)/C=C/CO**

1: C1-C2-C4-C5 162°; C2-C4-C5-C6 -65°; C4-C5-C6-O7 -13°; C4-C5-C8-C9 -131°; C8-C9-C10-O11 -123° | 0.0
2: C1-C2-C4-C5 161°; C2-C4-C5-C6 -65°; C4-C5-C6-O7 -12°; C4-C5-C8-C9 -130°; C8-C9-C10-O11 120° | 0.0
3: C1-C2-C4-C5 158°; C2-C4-C5-C6 -65°; C4-C5-C6-O7 -8°; C4-C5-C8-C9 98°; C8-C9-C10-O11 -4° | 2.7
4: C1-C2-C4-C5 -166°; C2-C4-C5-C6 -163°; C4-C5-C6-O7 -1°; C4-C5-C8-C9 -124°; C8-C9-C10-O11 -122° | 3.4
5: C1-C2-C4-C5 153°; C2-C4-C5-C6 -65°; C4-C5-C6-O7 -7°; C4-C5-C8-C9 -130°; C8-C9-C10-O11 122° | 3.9